Acidities (calculated, gas phase, 298.15 K, machine-learned potential, ±2 kJ/mol)

**COC(=O)NC(=O)NN(C)C**

ion formed: atom | deprotonation enthalpy (kJ/mol)
COC(=O)[N-]C(=O)NN(C)C: N | 1447.4
COC(=O)NC(=O)[N-]N(C)C: N | 1484.0

**C#Cc1cccc2ccc(C=O)cc12**

[C-]#Cc1cccc2ccc(C=O)cc12: C | 1510.9